Electron affinities of radicals (computed, isolated molecules, 298.15 K, ±2 kJ/mol):

radical: anion, electron affinity (kJ/mol)
c1ccc(CC2=N[N]CC2)cc1: c1ccc(CC2=N[N-]CC2)cc1, 117.6
[CH2]S(=O)CP(=O)(OC)OC: [CH2-]S(=O)CP(=O)(OC)OC, 199.2
COP(=O)([CH]S(C)=O)OC: COP(=O)([CH-]S(C)=O)OC, 261.0
C[N]C(=O)C(CCl)[N+](=O)[O-]: C[N-]C(=O)C(CCl)[N+](=O)[O-], 347.2
COP([O])(=O)OCCCO: COP(=O)([O-])OCCCO, 438.0